Calculated acidities of CSC(C)CCS (gas phase, 298.15 K, ±0.4 kcal/mol)

ion formed,atom,deprotonation enthalpy (kcal/mol)
CSC(C)CC[S-],S,349.6